## Acidities (calculated, isolated molecules, 298.15 K, from a machine-learned potential, ±2 kJ/mol)

### CC(C)(C)CC(O)CS

ion formed,atom,deprotonation enthalpy (kJ/mol)
CC(C)(C)CC(O)C[S-],S,1435.8

### COC(=O)c1ccc2nc(OC)[nH]c2c1

ion formed,atom,deprotonation enthalpy (kJ/mol)
COC(=O)c1ccc2nc(OC)[n-]c2c1,N,1396.1

### C#Cc1ccc(S(C)=O)cc1

ion formed,atom,deprotonation enthalpy (kJ/mol)
[C-]#Cc1ccc(S(C)=O)cc1,C,1524.0
C#Cc1ccc(S([CH2-])=O)cc1,C,1533.1

### CNc1cnc(C)[nH]1

ion formed,atom,deprotonation enthalpy (kJ/mol)
CNc1cnc(C)[n-]1,N,1462.3
C[N-]c1cnc(C)[nH]1,N,1522.2